## Molecules in contact, computed (gas phase, best geometry found, against the relaxed molecules far apart, machine-learned potential, ±0.1 kcal/mol)

| pair | binding energy (kcal/mol) | closest contact |
| --- | --- | --- |
| C#CCC(=O)S with fluoroform, FC(F)F | 4.3 | O···H 2.36 Å |
| BrCSSCBr with ethanol, CCO | 5.2 | H···O 2.24 Å |
| benzonitrile, N#Cc1ccccc1 with benzonitrile, N#Cc1ccccc1 | 6.0 | N···H 3.22 Å |
| O=CCC(=O)O with ammonia, N | 11.3 | H···N 1.75 Å |